Bonds broken and formed (computed, isolated molecules, 298.15 K, bond dissociation enthalpies in kcal/mol, from a machine-learned potential, ±0.5 kcal/mol)

CC(=O)OCC(N)COC(C)=O + O -> CC(=O)OCC(O)COC(C)=O + N
Broken: C-N in CC(=O)OCC(N)COC(C)=O 87.6, O-H in O 118.6
Formed: C-O in CC(=O)OCC(O)COC(C)=O 95.6, N-H in N 107.2
ΔH = 206.2 - 202.8 = 3.4 kcal/mol

CC(C)(C)CC(N)CC=O + OO -> CC(C)(C)CO + NC(O)CC=O
Broken: C-C in CC(C)(C)CC(N)CC=O 80.0, O-O in OO 50.1
Formed: C-O in CC(C)(C)CO 94.9, C-O in NC(O)CC=O 94.8
ΔH = 130.1 - 189.7 = -59.6 kcal/mol

CC(C)(C)CC(N)CCl + ClCl -> ClCCl + CC(C)(C)CC(N)Cl
Broken: C-C in CC(C)(C)CC(N)CCl 81.0, Cl-Cl in ClCl 57.8
Formed: C-Cl in ClCCl 78.8, C-Cl in CC(C)(C)CC(N)Cl 81.7
ΔH = 138.8 - 160.5 = -21.7 kcal/mol

CC(C)CC(N)CBr + BrBr -> NBr + CC(C)CC(Br)CBr
Broken: N-C in CC(C)CC(N)CBr 82.8, Br-Br in BrBr 46.0
Formed: N-Br in NBr 52.1, C-Br in CC(C)CC(Br)CBr 67.7
ΔH = 128.8 - 119.8 = 9.0 kcal/mol